Calculated enthalpies of isomers of C4H7BrO2S (isolated molecules, 298.15 K, machine-learned potential, ±0.008 eV):

isomer                enthalpy above the lowest of these (eV)
C/C(=C\Br)S(C)(=O)=O  0.000
C/C(=C/Br)S(C)(=O)=O  0.207